Bond strengths of O=[N+]([O-])c1nc(CO)c[nH]1, computed (isolated molecules, 298.15 K, ±0.5 kcal/mol)

bond: radicals formed | bond dissociation enthalpy (kcal/mol)
C-C: O=[N+]([O-])c1n[c]c[nH]1 + [CH2]O | 106.7
C-O: [CH2]c1c[nH]c([N+](=O)[O-])n1 + hydroxyl radical, [OH] | 83.4
C-H: O=[N+]([O-])c1nc([CH]O)c[nH]1 + hydrogen atom, [H] | 83.2
O-H: [O]Cc1c[nH]c([N+](=O)[O-])n1 + hydrogen atom, [H] | 105.5
C-H: O=[N+]([O-])c1nc(CO)[c][nH]1 + hydrogen atom, [H] | 121.2
N-H: O=[N+]([O-])C1=NC(CO)=C[N]1 + hydrogen atom, [H] | 98.5
C-N: O=[N+][O-] + OCc1c[nH][c]n1 | 73.4